## Geometry and vibrations of C(=CCC1CC1)=Cc1ccco1, C11H12O (calculated, isolated molecules, Å, at the energy minimum)

24
C11H12O
C 0.527 0.804 -0.140
C 0.629 -0.129 0.768
C 0.297 -1.578 0.528
C 1.472 -2.479 0.813
C 1.226 -3.895 1.242
C 1.748 -2.887 2.232
C 0.408 1.724 -1.072
C -0.792 2.497 -1.319
C -1.077 3.453 -2.246
C -2.432 3.847 -2.015
C -2.862 3.102 -0.968
O -1.877 2.273 -0.530
H 0.985 0.137 1.758
H -0.529 -1.866 1.185
H -0.047 -1.707 -0.498
H 2.340 -2.309 0.190
H 1.902 -4.660 0.894
H 0.197 -4.208 1.344
H 1.063 -2.534 2.990
H 2.774 -2.976 2.552
H 1.247 1.941 -1.722
H -0.403 3.824 -2.998
H -3.005 4.581 -2.552
H -3.793 3.044 -0.437

Frequencies (harmonic, cm-1): 31, 45, 55, 85, 105, 172, 236, 309, 313, 373, 448, 484, 551, 606, 663, 742, 753, 755, 782, 813, 816, 838, 874, 884, 899, 908, 924, 946, 995, 1030, 1044, 1050, 1076, 1104, 1125, 1137, 1155, 1186, 1203, 1225, 1228, 1260, 1292, 1294, 1330, 1416, 1424, 1437, 1473, 1484, 1518, 1548, 1632, 2015, 3022, 3086, 3134, 3140, 3146, 3163, 3164, 3227, 3240, 3258, 3269, 3293
Zero-point energy: 521.8 kJ/mol
Entropy at 298.15 K (vibrations below 60 cm^-1 counted as 60): 448.3 J/(mol K)
Rotational constants (GHz): 3.726, 0.304, 0.293